## Enthalpies of isomers, calculated (gas phase, 298.15 K)

### C6H11NO2S (±0.2 kcal/mol)

{"isomer": "C=C[C@@H](N/C=C\\O)[S@@](C)=O", "delta_h_relative_to_the_lowest_isomer_listed_kcal_per_mol": 0.0}
{"isomer": "C=C[C@@H](N/C=C\\O)[S@](C)=O", "delta_h_relative_to_the_lowest_isomer_listed_kcal_per_mol": 1.7}
{"isomer": "C=C[C@@H](N/C=C/O)[S@](C)=O", "delta_h_relative_to_the_lowest_isomer_listed_kcal_per_mol": 7.3}
{"isomer": "C=C[C@@H](N/C=C/O)[S@@](C)=O", "delta_h_relative_to_the_lowest_isomer_listed_kcal_per_mol": 7.6}

### C6H13NSi (±0.18 kcal/mol)

{"isomer": "CN(C)/C=C/C=C/[SiH3]", "delta_h_relative_to_the_lowest_isomer_listed_kcal_per_mol": 0.0}
{"isomer": "CN(C)/C=C/C=C\\[SiH3]", "delta_h_relative_to_the_lowest_isomer_listed_kcal_per_mol": 1.2}
{"isomer": "CN(C)/C=C\\C=C\\[SiH3]", "delta_h_relative_to_the_lowest_isomer_listed_kcal_per_mol": 4.8}
{"isomer": "CN(C)/C=C\\C=C/[SiH3]", "delta_h_relative_to_the_lowest_isomer_listed_kcal_per_mol": 6.3}

### C11H11N3 (±0.6 kcal/mol)

{"isomer": "c1cnc2c3c(ncc2n1)CCCC3", "delta_h_relative_to_the_lowest_isomer_listed_kcal_per_mol": 0.0}
{"isomer": "c1ccc(CNc2cnccn2)cc1", "delta_h_relative_to_the_lowest_isomer_listed_kcal_per_mol": 10.9}

### C11H18BN5O5 (±0.3 kcal/mol)

{"isomer": "CNc1ncnc(CO[C@@]2(B(O)O)C[C@@H](/C=N/O)C[C@H]2O)n1", "delta_h_relative_to_the_lowest_isomer_listed_kcal_per_mol": 0.0}
{"isomer": "CNc1ncnc(CO[C@@]2(B(O)O)C[C@H](/C=N/O)C[C@@H]2O)n1", "delta_h_relative_to_the_lowest_isomer_listed_kcal_per_mol": 0.4}
{"isomer": "CNc1ncnc(CO[C@@]2(B(O)O)C[C@H](/C=N/O)C[C@H]2O)n1", "delta_h_relative_to_the_lowest_isomer_listed_kcal_per_mol": 1.9}
{"isomer": "CNc1ncnc(CO[C@@]2(B(O)O)C[C@@H](/C=N/O)C[C@@H]2O)n1", "delta_h_relative_to_the_lowest_isomer_listed_kcal_per_mol": 2.7}

### C7H13O4PS (±0.2 kcal/mol)

{"isomer": "CP(C)CC(=O)/C=C(\\O)S(C)(=O)=O", "delta_h_relative_to_the_lowest_isomer_listed_kcal_per_mol": 0.0}
{"isomer": "CP(C)CC(=O)/C=C(/O)S(C)(=O)=O", "delta_h_relative_to_the_lowest_isomer_listed_kcal_per_mol": 6.8}

### C3H7N4P (±0.4 kcal/mol)

{"isomer": "CP(C)c1nnn[nH]1", "delta_h_relative_to_the_lowest_isomer_listed_kcal_per_mol": 0.0}
{"isomer": "CP(C)c1nn[nH]n1", "delta_h_relative_to_the_lowest_isomer_listed_kcal_per_mol": 0.3}

### C7H16OSi (±0.4 kcal/mol)

{"isomer": "C[C@@H](C=O)C[Si](C)(C)C", "delta_h_relative_to_the_lowest_isomer_listed_kcal_per_mol": 0.0}
{"isomer": "C[Si](C)(C)CCCC=O", "delta_h_relative_to_the_lowest_isomer_listed_kcal_per_mol": 1.0}
{"isomer": "C[C@@H](CC=O)[Si](C)(C)C", "delta_h_relative_to_the_lowest_isomer_listed_kcal_per_mol": 1.8}
{"isomer": "C=C(C)[SiH2]OCC(C)C", "delta_h_relative_to_the_lowest_isomer_listed_kcal_per_mol": 9.2}
{"isomer": "CC(=O)C[SiH2]CC(C)C", "delta_h_relative_to_the_lowest_isomer_listed_kcal_per_mol": 12.6}
{"isomer": "C=CCO[SiH2]C(C)(C)C", "delta_h_relative_to_the_lowest_isomer_listed_kcal_per_mol": 13.5}
{"isomer": "CC(=O)C[SiH2]C(C)(C)C", "delta_h_relative_to_the_lowest_isomer_listed_kcal_per_mol": 13.8}
{"isomer": "C=CCCO[SiH2]C(C)C", "delta_h_relative_to_the_lowest_isomer_listed_kcal_per_mol": 14.1}
{"isomer": "CC(C)[SiH2]OCC1CC1", "delta_h_relative_to_the_lowest_isomer_listed_kcal_per_mol": 20.0}
{"isomer": "C[Si](C)(C)CC[C@@H]1CO1", "delta_h_relative_to_the_lowest_isomer_listed_kcal_per_mol": 23.1}
{"isomer": "C=CCOC[Si](C)(C)C", "delta_h_relative_to_the_lowest_isomer_listed_kcal_per_mol": 25.7}
{"isomer": "OCCC[SiH2]C1CCC1", "delta_h_relative_to_the_lowest_isomer_listed_kcal_per_mol": 44.0}

### C12H18F5NO3S (±0.3 kcal/mol)

{"isomer": "CC[C@@H]1CC[C@@](OC(F)(F)F)(S(=O)(=O)NC2(C(F)F)CC2)C1", "delta_h_relative_to_the_lowest_isomer_listed_kcal_per_mol": 0.0}
{"isomer": "CC[C@@H]1CC[C@](OC(F)(F)F)(S(=O)(=O)NC2(C(F)F)CC2)C1", "delta_h_relative_to_the_lowest_isomer_listed_kcal_per_mol": 1.1}